Computed geometry (isolated molecules, Å, at the energy minimum)

27
C10H11N3O3
H 1.763 3.126 1.825
N 0.042 -1.233 -0.500
C 1.568 0.525 -2.067
H 0.637 -0.303 1.978
C 0.366 -0.172 -2.669
H 0.752 -0.902 -3.379
N -0.991 -1.592 0.280
C -0.512 -0.780 -1.623
H -0.206 0.571 -3.228
H -0.050 -0.985 3.460
H -2.626 -0.550 -2.314
C -1.914 -0.852 -1.567
O 0.121 1.697 -0.479
C 1.368 1.402 -0.881
H 0.015 -2.693 1.716
H 3.346 1.876 -0.089
C -2.180 -1.370 -0.317
C 1.469 2.578 0.946
O -1.286 0.304 2.472
C 2.276 1.945 -0.028
H -1.673 -2.284 2.091
C -0.278 -0.683 2.436
C -0.742 -1.911 1.668
N 0.190 2.437 0.691
H -3.105 -1.577 0.192
O 2.689 0.396 -2.505
H -1.036 1.031 1.894
SMILES: O=C(Cc1ccn(CCO)n1)c1ccno1

34
C11H21NS
C 3.118 -0.886 0.464
C 0.932 0.083 0.061
H 0.814 2.788 -0.511
H -1.025 1.788 1.020
H -2.450 -1.782 2.715
C 1.194 0.810 -1.261
C -1.045 1.904 -1.122
H 1.248 0.749 0.874
H -1.426 1.314 -1.963
H -0.932 -0.790 -0.570
H 3.239 -0.166 1.273
C 1.532 -2.133 -0.800
N 1.709 -1.146 0.247
H 1.963 -1.830 -1.765
H 0.859 0.182 -2.092
C -0.838 -0.904 1.569
C -2.302 -1.248 1.777
H 0.475 -2.345 -0.949
C 0.446 2.135 -1.308
H -1.587 2.852 -1.131
H 3.611 -1.813 0.756
H -0.244 -1.818 1.583
H 2.265 0.973 -1.393
C -2.848 0.945 0.303
H -3.201 0.312 -0.516
S -3.353 0.216 1.872
C -1.344 1.161 0.179
H -0.491 -0.286 2.403
H -2.664 -1.889 0.969
C -0.572 -0.164 0.259
H 0.637 2.648 -2.252
H 2.019 -3.059 -0.495
H -3.374 1.898 0.232
H 3.637 -0.498 -0.425
SMILES: CN(C)[C@H]1CCC[C@H]2CSCC[C@@H]21

34
C11H21NS
H 2.543 1.721 -1.800
H 1.532 -1.402 2.247
H -0.501 -1.127 -2.432
H -1.544 1.202 -0.662
H -0.609 -0.464 3.179
C -3.014 -1.039 -0.265
S 3.570 0.905 0.205
C 1.239 -0.656 0.254
H 0.967 2.128 0.779
C 1.016 1.845 -0.272
C 2.459 1.971 -0.739
H -0.887 -1.570 1.839
H 0.397 2.555 -0.828
C 1.017 -0.569 1.762
H -0.831 1.473 1.643
H 0.593 0.248 -1.571
H -2.082 -1.884 -2.434
H 1.471 0.345 2.150
C 0.464 0.435 -0.502
H -3.104 -1.183 0.808
H -3.434 -1.916 -0.752
C 2.716 -0.654 -0.129
H -2.273 0.504 1.610
C -1.531 -1.005 -2.106
C -0.470 -0.596 2.105
N -1.620 -0.903 -0.658
H -1.954 -0.124 -2.615
H -3.619 -0.164 -0.551
H 0.829 -1.614 -0.081
H 3.259 -1.415 0.432
H 2.829 2.986 -0.605
C -1.217 0.496 1.347
C -1.035 0.353 -0.166
H 2.827 -0.882 -1.192
SMILES: CN(C)[C@H]1CCC[C@@H]2CSCC[C@@H]21

26
C11H12N2O
C -1.420 0.575 0.005
H 1.847 -0.695 -3.071
C 0.391 -0.049 -1.633
C 0.690 1.057 1.332
C -1.571 -1.420 -1.440
H -2.534 -1.620 -0.990
C -0.842 -0.300 -1.015
H -2.493 0.714 -0.024
C 0.940 0.842 2.824
O -1.483 2.015 1.818
H -0.916 2.260 2.577
N 1.112 -3.621 -4.802
H 1.288 2.779 3.411
C -0.769 1.203 1.001
C 0.167 -2.027 -2.989
H -1.649 -3.142 -2.719
N 0.595 2.059 3.573
C 0.687 -2.909 -3.992
H 0.582 1.880 4.568
H 1.976 0.533 2.974
C -1.079 -2.278 -2.409
H 0.300 0.037 3.186
H 0.943 0.844 -1.379
C 0.897 -0.904 -2.600
H 1.103 0.216 0.780
H 1.235 1.952 1.013
SMILES: N#Cc1ccc(/C=C(/O)CCN)cc1